**Reaction enthalpies from bond strengths, computed (gas phase, 298.15 K, bond dissociation enthalpies in kcal/mol, machine-learned potential, ±0.5 kcal/mol)**

CSN1CCC(C(C)(C)C)C1 + C (methane) → CSC (dimethyl sulfide) + CC(C)(C)C1CCNC1
Broken: S-N in CSN1CCC(C(C)(C)C)C1 59.1, C-H in C (methane) 104.7
Formed: S-C in CSC (dimethyl sulfide) 72.8, N-H in CC(C)(C)C1CCNC1 91.7
ΔH = 163.8 - 164.5 = -0.7 kcal/mol

CSN1CCC(C2CC2)C1 + [H][H] (hydrogen) → CSN1CCCC1 + C1CC1 (cyclopropane)
Broken: C-C in CSN1CCC(C2CC2)C1 95.3, H-H in [H][H] (hydrogen) 104.1
Formed: C-H in CSN1CCCC1 96.5, C-H in C1CC1 (cyclopropane) 108.7
ΔH = 199.4 - 205.2 = -5.8 kcal/mol